Enthalpies of isomers, calculated (gas phase, 298.15 K, machine-learned potential, ±0.3 kcal/mol)

C10H16O:

isomer                           ΔH relative to the lowest isomer listed (kcal/mol)
CC(=O)[C@@H]1C[C@H]1/C=C/C(C)C   0.0
CC(=O)[C@@H]1C[C@H]1/C=C\C(C)C   1.0
CC(=O)[C@@H]1C[C@@H]1/C=C/C(C)C  1.4
CC(=O)[C@@H]1C[C@@H]1/C=C\C(C)C  2.6

C20H24ClN3:

isomer                                                 ΔH relative to the lowest isomer listed (kcal/mol)
Cl[C@@H]1C[C@H]2CCC[C@@]2(CNc2cnc3cnc4c(c3c2)CCC4)C1   0.0
Cl[C@@H]1C[C@@H]2CCC[C@]2(CNc2cnc3cnc4c(c3c2)CCC4)C1   1.2
Cl[C@@H]1C[C@@H]2CCC[C@@]2(CNc2cnc3cnc4c(c3c2)CCC4)C1  12.5
Cl[C@@H]1C[C@H]2CCC[C@]2(CNc2cnc3cnc4c(c3c2)CCC4)C1    12.6